## Tautomers, calculated (isolated molecules, 298.15 K, ±2 kJ/mol)

tautomer A	tautomer B	ΔH (A to B) (kJ/mol)	ΔG (A to B) (kJ/mol)
C=CC(C=O)OC=CC#CC	C=CC(=CO)OC=CC#CC	1	3